# Computed reaction energies (gas phase, 298.15 K, from a machine-learned potential, ±0.8 kcal/mol)

reaction: type | reaction enthalpy (kcal/mol) | Gibbs energy of reaction (kcal/mol)
- COC(=O)C(N)Cc1ccc(Cl)cc1 + methane, C ⇌ CCc1ccc(Cl)cc1 + COC(=O)CN: exchange of groups with methane | 5.9 | 2.3
- COC(=O)C(N)Cc1ccc(Cl)cc1 + chlorine, ClCl ⇌ COC(=O)C(N)Cc1ccc(Cl)cc1Cl + hydrogen chloride, Cl: chlorination of the aromatic ring | -29.1 | -28.2
- COC(=O)C(N)Cc1ccc(Cl)cc1 + methane, C ⇌ methyl acetate, COC(C)=O + NCCc1ccc(Cl)cc1: exchange of groups with methane | 4.8 | 1.4
- COC(=O)C(N)Cc1ccc(Cl)cc1 + chlorine, ClCl ⇌ COC(=O)C(N)Cc1ccc(Cl)c(Cl)c1 + hydrogen chloride, Cl: chlorination of the aromatic ring | -27.6 | -26.7
- COC(=O)C(N)Cc1ccc(Cl)cc1 + nitric acid, O[N+](=O)[O-] ⇌ COC(=O)C(N)Cc1ccc(Cl)cc1[N+](=O)[O-] + water, O: nitration of the aromatic ring with nitric acid | -26.7 | -24.2
- COC(=O)C(N)Cc1ccc(Cl)cc1 + chlorine, ClCl ⇌ NC(Cc1ccc(Cl)cc1)C(=O)OCCl + hydrogen chloride, Cl: chlorination of a saturated carbon | -26.6 | -25.7
- COC(=O)C(N)Cc1ccc(Cl)cc1 + chlorine, ClCl ⇌ COC(=O)C(N)C(Cl)c1ccc(Cl)cc1 + hydrogen chloride, Cl: chlorination of a saturated carbon | -28.6 | -27.8
- COC(=O)C(N)Cc1ccc(Cl)cc1 + water, O ⇌ methanol, CO + NC(Cc1ccc(Cl)cc1)C(=O)O: hydrolysis of the C(=O)-O bond | 4.7 | 4.0